Relaxed molecules: computed positions (Å); atoms in the order of the SMILES, hydrogens last

atom x y z
C1 1.499 1.953 -1.367
O2 1.644 0.550 -1.245
O3 1.926 0.323 0.166
C4 1.117 -0.761 0.514
C5 -0.355 -0.405 0.554
O6 -0.812 0.704 0.515
O7 -1.087 -1.522 0.668
C8 -2.500 -1.298 0.759
H9 0.654 2.302 -0.777
H10 2.416 2.458 -1.063
H11 1.322 2.117 -2.426
H12 1.434 -1.054 1.517
H13 1.271 -1.605 -0.159
H14 -2.945 -2.280 0.853
H15 -2.728 -0.687 1.628
H16 -2.857 -0.795 -0.135

Bonds of each atom but hydrogen, with their lengths:
C1: O2 1.416, H9 1.088, H10 1.090, H11 1.086
O2: C1 1.416, O3 1.457
O3: O2 1.457, C4 1.397
C4: O3 1.397, C5 1.515, H12 1.092, H13 1.090
C5: C4 1.515, O6 1.200, O7 1.340
O6: C5 1.200
O7: C5 1.340, C8 1.434
C8: O7 1.434, H14 1.082, H15 1.086, H16 1.086

Double bond: C5=O6

SMILES: COOCC(=O)OC


atom x y z
C1 -0.981 3.282 -0.371
S2 -0.653 2.646 1.280
O3 -1.970 2.430 1.922
C4 -0.049 1.063 0.752
C5 -0.692 -0.037 1.131
C6 -0.271 -1.438 0.806
C7 1.023 -1.553 0.050
C8 1.020 -1.353 -1.439
C9 1.238 -2.725 -0.862
H10 -1.729 2.643 -0.835
H11 -0.056 3.290 -0.946
H12 -1.358 4.294 -0.253
H13 0.871 1.071 0.181
H14 -1.596 0.096 1.718
H15 -0.213 -2.007 1.738
H16 -1.070 -1.911 0.225
H17 1.897 -1.195 0.578
H18 1.863 -0.857 -1.895
H19 0.066 -1.151 -1.905
H20 2.228 -3.148 -0.926
H21 0.431 -3.438 -0.948

Bonds of each atom but hydrogen, with their lengths:
C1: S2 1.799, H10 1.088, H11 1.089, H12 1.086
S2: C1 1.799, O3 1.481, C4 1.775
O3: S2 1.481
C4: S2 1.775, C5 1.329, H13 1.083
C5: C4 1.329, C6 1.499, H14 1.086
C6: C5 1.499, C7 1.503, H15 1.094, H16 1.095
C7: C6 1.503, C8 1.502, C9 1.501, H17 1.082
C8: C7 1.502, C9 1.504, H18 1.079, H19 1.081
C9: C7 1.501, C8 1.504, H20 1.078, H21 1.080

Double bonds: S2=O3, C4=C5

SMILES: C[S@@](=O)/C=C/CC1CC1


atom x y z
C1 -1.048 0.627 3.582
C2 -1.789 0.986 2.535
C3 -1.386 0.845 1.107
Br4 -1.428 2.658 0.312
C5 -0.031 0.211 0.869
C6 0.356 0.036 -0.600
C7 1.742 -0.499 -0.729
C8 2.727 0.153 -1.346
S9 -0.856 -1.128 -1.343
C10 -0.195 -1.125 -3.010
O11 -0.571 -2.460 -0.753
H12 -1.426 0.753 4.586
H13 -0.062 0.198 3.475
H14 -2.772 1.414 2.694
H15 -2.165 0.331 0.549
H16 -0.038 -0.778 1.338
H17 0.742 0.805 1.357
H18 0.243 0.977 -1.142
H19 1.917 -1.471 -0.283
H20 3.722 -0.263 -1.406
H21 2.563 1.123 -1.797
H22 -0.269 -0.118 -3.418
H23 -0.816 -1.808 -3.584
H24 0.837 -1.465 -2.993

Bonds of each atom but hydrogen, with their lengths:
C1: C2 1.332, H12 1.080, H13 1.081
C2: C1 1.332, C3 1.490, H14 1.084
C3: C2 1.490, Br4 1.980, C5 1.515, H15 1.087
Br4: C3 1.980
C5: C3 1.515, C6 1.529, H16 1.095, H17 1.090
C6: C5 1.529, C7 1.491, S9 1.837, H18 1.092
C7: C6 1.491, C8 1.333, H19 1.084
C8: C7 1.333, H20 1.080, H21 1.082
S9: C6 1.837, C10 1.793, O11 1.484
C10: S9 1.793, H22 1.089, H23 1.087, H24 1.087
O11: S9 1.484

Double bonds: C1=C2, C7=C8, S9=O11

SMILES: C=C[C@@H](Br)C[C@@H](C=C)[S@@](C)=O


atom x y z
C1 -0.154 2.447 -0.366
C2 -0.687 1.943 -1.479
C3 -1.685 0.816 -1.549
C4 -2.142 0.292 -0.218
C5 -1.448 -0.568 0.536
C6 -0.129 -1.120 0.185
C7 0.360 -2.390 0.835
C8 0.980 -1.083 1.216
C9 2.356 -0.738 0.731
O10 2.530 0.657 0.557
H11 0.554 3.262 -0.411
H12 -0.421 2.063 0.609
H13 -0.395 2.360 -2.437
H14 -1.246 0.010 -2.144
H15 -2.548 1.159 -2.123
H16 -3.084 0.666 0.164
H17 -1.853 -0.869 1.496
H18 0.198 -0.957 -0.834
H19 0.944 -3.068 0.230
H20 -0.297 -2.866 1.548
H21 0.711 -0.673 2.180
H22 3.112 -1.046 1.453
H23 2.550 -1.276 -0.205
H24 1.794 0.980 0.028

Bonds of each atom but hydrogen, with their lengths:
C1: C2 1.333, H11 1.081, H12 1.081
C2: C1 1.333, C3 1.507, H13 1.085
C3: C2 1.507, C4 1.502, H14 1.094, H15 1.092
C4: C3 1.502, C5 1.338, H16 1.083
C5: C4 1.338, C6 1.472, H17 1.085
C6: C5 1.472, C7 1.508, C8 1.515, H18 1.083
C7: C6 1.508, C8 1.496, H19 1.080, H20 1.080
C8: C6 1.515, C7 1.496, C9 1.499, H21 1.082
C9: C8 1.499, O10 1.417, H22 1.090, H23 1.097
O10: C9 1.417, H24 0.962

Double bonds: C1=C2, C4=C5

SMILES: C=CC/C=C\[C@@H]1C[C@H]1CO


atom x y z
O1 -0.338 1.765 2.414
C2 0.189 1.502 1.330
C3 1.285 0.560 1.207
C4 1.703 -0.051 2.335
O5 1.236 0.108 3.540
N6 2.810 -1.040 2.277
O7 3.353 -1.188 1.194
O8 3.083 -1.619 3.310
C9 -0.300 2.226 0.091
O10 0.053 1.593 -1.112
C11 -0.599 0.424 -1.412
C12 -1.584 -0.151 -0.616
C13 -2.171 -1.350 -1.022
C14 -1.785 -1.968 -2.201
C15 -0.796 -1.379 -2.989
C16 -0.202 -0.190 -2.599
H17 1.744 0.342 0.260
H18 0.513 0.788 3.441
H19 -1.375 2.387 0.182
H20 0.190 3.201 0.071
H21 -1.907 0.305 0.308
H22 -2.934 -1.796 -0.400
H23 -2.244 -2.896 -2.507
H24 -0.486 -1.850 -3.910
H25 0.566 0.280 -3.195

Bonds of each atom but hydrogen, with their lengths:
O1: C2 1.234
C2: O1 1.234, C3 1.450, C9 1.516
C3: C2 1.450, C4 1.349, H17 1.075
C4: C3 1.349, O5 1.302, N6 1.486
O5: C4 1.302, H18 0.997
N6: C4 1.486, O7 1.221, O8 1.215
O7: N6 1.221
O8: N6 1.215
C9: C2 1.516, O10 1.404, H19 1.091, H20 1.091
O10: C9 1.404, C11 1.372
C11: O10 1.372, C12 1.391, C16 1.394
C12: C11 1.391, C13 1.395, H21 1.080
C13: C12 1.395, C14 1.386, H22 1.081
C14: C13 1.386, C15 1.395, H23 1.080
C15: C14 1.395, C16 1.385, H24 1.080
C16: C11 1.394, C15 1.385, H25 1.080

Double bonds: O1=C2, C3=C4, N6=O7
Aromatic bonds: C11:C12, C11:C16, C12:C13, C13:C14, C14:C15, C15:C16

SMILES: O=C(/C=C(\O)[N+](=O)[O-])COc1ccccc1


atom x y z
N1 -0.514 -1.915 2.057
C2 -1.264 -1.701 0.951
O3 -2.464 -1.466 1.022
C4 -0.548 -1.792 -0.375
C5 -0.452 -0.447 -1.126
C6 -1.824 0.219 -1.314
O7 -2.825 -0.698 -1.696
C8 0.540 0.493 -0.484
C9 1.777 0.723 -1.089
C10 2.717 1.565 -0.503
C11 2.432 2.194 0.702
C12 1.203 1.977 1.314
C13 0.264 1.136 0.726
H14 0.486 -1.952 2.000
H15 -0.946 -1.789 2.954
H16 -1.125 -2.481 -0.989
H17 0.455 -2.201 -0.251
H18 -0.074 -0.701 -2.118
H19 -2.116 0.739 -0.400
H20 -1.740 0.962 -2.106
H21 -3.091 -1.137 -0.878
H22 2.002 0.240 -2.030
H23 3.667 1.730 -0.992
H24 3.158 2.852 1.158
H25 0.970 2.468 2.249
H26 -0.687 0.983 1.218

Bonds of each atom but hydrogen, with their lengths:
N1: C2 1.353, H14 1.002, H15 1.004
C2: N1 1.353, O3 1.225, C4 1.510
O3: C2 1.225
C4: C2 1.510, C5 1.543, H16 1.088, H17 1.090
C5: C4 1.543, C6 1.537, C8 1.510, H18 1.092
C6: C5 1.537, O7 1.410, H19 1.091, H20 1.089
O7: C6 1.410, H21 0.966
C8: C5 1.510, C9 1.396, C13 1.398
C9: C8 1.396, C10 1.391, H22 1.081
C10: C9 1.391, C11 1.389, H23 1.081
C11: C10 1.389, C12 1.390, H24 1.081
C12: C11 1.390, C13 1.391, H25 1.081
C13: C8 1.398, C12 1.391, H26 1.082

Double bond: C2=O3
Aromatic bonds: C8:C9, C8:C13, C9:C10, C10:C11, C11:C12, C12:C13

SMILES: NC(=O)C[C@@H](CO)c1ccccc1